Computed positions (Å) and forces (eV/Å, ±0.009), distorted molecules. Atoms in the order of the SMILES, hydrogens last

NC/C=C/C=C\C(F)F:

Energy above the relaxed shape: 1.505 eV

18
positions, forces
N -0.589 -0.096 -2.599 6.090 -3.828 -3.159
C 0.651 0.678 -2.481 0.623 -4.566 2.395
C 0.979 0.710 -1.028 1.397 1.863 0.682
C 0.301 0.169 -0.032 -1.769 -1.981 2.047
C 0.697 0.307 1.467 1.061 1.766 -6.200
C 0.129 -0.272 2.443 -1.251 -0.929 5.249
C -1.047 -1.126 2.340 -1.516 -2.309 2.513
F -0.878 -2.354 3.086 0.493 1.460 -1.264
F -2.128 -0.598 3.012 0.469 0.573 -0.400
H -0.708 -0.206 -3.588 -0.254 -0.607 -0.560
H -1.244 0.465 -2.384 -6.338 4.938 2.428
H 1.468 0.125 -2.965 -0.247 0.031 -0.077
H 0.710 1.621 -2.819 -0.445 3.493 -1.576
H 1.793 1.402 -0.723 -0.272 -0.599 -0.363
H -0.610 -0.498 -0.285 1.715 1.194 0.477
H 1.494 1.004 1.605 0.482 0.249 0.275
H 0.432 -0.006 3.520 -0.479 -0.680 -1.750
H -1.422 -1.425 1.388 0.241 -0.070 -0.715

C=C/C=C(/S)C(=O)[C@@H]1CO1:

Energy above the relaxed shape: 5.843 eV

18
positions, forces
C 1.328 -2.252 1.740 0.358 5.067 3.474
C 0.743 -1.367 0.979 0.835 6.466 -3.914
C 0.517 -1.538 -0.506 -3.435 8.731 2.447
C -0.029 -0.638 -1.438 0.932 2.718 3.121
S -0.248 -0.857 -3.073 0.042 -13.435 2.331
C -0.353 0.909 -1.133 0.789 0.311 1.171
O -0.231 1.848 -1.929 -0.343 -2.559 1.357
C -0.748 1.201 0.355 -3.296 0.207 0.383
C -1.197 2.582 0.748 10.044 -0.100 -11.714
O 0.126 2.058 1.090 -1.183 -0.696 0.459
H 1.425 -3.185 1.567 0.338 -6.345 -1.704
H 1.761 -1.966 2.708 -0.375 0.148 -0.419
H 0.921 -0.110 1.049 -0.641 -3.831 1.235
H 0.686 -2.416 -0.720 1.687 -8.777 -3.219
H -0.271 0.128 -3.561 -0.125 11.395 -4.310
H -1.507 0.422 0.933 2.801 1.382 -1.359
H -1.065 3.487 -0.034 -0.442 -2.394 1.617
H -1.806 2.755 1.370 -7.986 1.712 9.044